## Computed effects of one substituent (isolated molecules, 298.15 K, machine-learned potential, ±0.03 eV)

### Bond dissociation enthalpy

substituent	molecule	product	bond dissociation enthalpy (eV)
cyclopropyl	C#CCNS(=O)(=O)c1cccc(C2CC2)c1	C#C[CH2] + [NH]S(=O)(=O)c1cccc(C2CC2)c1	3.279
cyano	C#CCNS(=O)(=O)c1cccc(C#N)c1	C#C[CH2] + N#Cc1cccc(S([NH])(=O)=O)c1	3.280
dimethylamino	C#CCNS(=O)(=O)c1cccc(N(C)C)c1	C#C[CH2] + CN(C)c1cccc(S([NH])(=O)=O)c1	3.295
methyl	C#CCNS(=O)(=O)c1cccc(C)c1	C#C[CH2] + Cc1cccc(S([NH])(=O)=O)c1	3.303
acetamido	C#CCNS(=O)(=O)c1cccc(NC(C)=O)c1	C#C[CH2] + CC(=O)Nc1cccc(S([NH])(=O)=O)c1	3.305
amino	C#CCNS(=O)(=O)c1cccc(N)c1	C#C[CH2] + [NH]S(=O)(=O)c1cccc(N)c1	3.305
fluoro	C#CCNS(=O)(=O)c1cccc(F)c1	C#C[CH2] + [NH]S(=O)(=O)c1cccc(F)c1	3.320
ethynyl	C#CCNS(=O)(=O)c1cccc(C#C)c1	C#C[CH2] + C#Cc1cccc(S([NH])(=O)=O)c1	3.320
methoxycarbonyl	C#CCNS(=O)(=O)c1cccc(C(=O)OC)c1	C#C[CH2] + COC(=O)c1cccc(S([NH])(=O)=O)c1	3.321
methylthio	C#CCNS(=O)(=O)c1cccc(SC)c1	C#C[CH2] + CSc1cccc(S([NH])(=O)=O)c1	3.324
chloro	C#CCNS(=O)(=O)c1cccc(Cl)c1	C#C[CH2] + [NH]S(=O)(=O)c1cccc(Cl)c1	3.326
carboxy	C#CCNS(=O)(=O)c1cccc(C(=O)O)c1	C#C[CH2] + [NH]S(=O)(=O)c1cccc(C(=O)O)c1	3.327
bromo	C#CCNS(=O)(=O)c1cccc(Br)c1	C#C[CH2] + [NH]S(=O)(=O)c1cccc(Br)c1	3.327
nitro	C#CCNS(=O)(=O)c1cccc([N+](=O)[O-])c1	C#C[CH2] + [NH]S(=O)(=O)c1cccc([N+](=O)[O-])c1	3.345
methylsulfonyl	C#CCNS(=O)(=O)c1cccc(S(C)(=O)=O)c1	C#C[CH2] + CS(=O)(=O)c1cccc(S([NH])(=O)=O)c1	3.366
acetoxy	C#CCNS(=O)(=O)c1cccc(OC(C)=O)c1	C#C[CH2] + CC(=O)Oc1cccc(S([NH])(=O)=O)c1	3.386
vinyl	C#CCNS(=O)(=O)c1cccc(C=C)c1	C#C[CH2] + C=Cc1cccc(S([NH])(=O)=O)c1	3.408
hydroxy	C#CCNS(=O)(=O)c1cccc(O)c1	C#C[CH2] + [NH]S(=O)(=O)c1cccc(O)c1	3.416
isopropyl	C#CCNS(=O)(=O)c1cccc(C(C)C)c1	C#C[CH2] + CC(C)c1cccc(S([NH])(=O)=O)c1	3.416
mercapto	C#CCNS(=O)(=O)c1cccc(S)c1	C#C[CH2] + [NH]S(=O)(=O)c1cccc(S)c1	3.425

### Hydrolysis of the C(=O)-N bond with O

substituent	molecule	product	reaction enthalpy (eV)
cyano	N#Cc1cccc(C(=O)NCC(F)(F)F)c1	N#Cc1cccc(C(=O)O)c1 + NCC(F)(F)F	0.109
chloro	O=C(NCC(F)(F)F)c1cccc(Cl)c1	NCC(F)(F)F + O=C(O)c1cccc(Cl)c1	0.111
H	O=C(NCC(F)(F)F)c1ccccc1	NCC(F)(F)F + O=C(O)c1ccccc1	0.112
trifluoromethyl	O=C(NCC(F)(F)F)c1cccc(C(F)(F)F)c1	NCC(F)(F)F + O=C(O)c1cccc(C(F)(F)F)c1	0.113
bromo	O=C(NCC(F)(F)F)c1cccc(Br)c1	NCC(F)(F)F + O=C(O)c1cccc(Br)c1	0.114
vinyl	C=Cc1cccc(C(=O)NCC(F)(F)F)c1	C=Cc1cccc(C(=O)O)c1 + NCC(F)(F)F	0.115
fluoro	O=C(NCC(F)(F)F)c1cccc(F)c1	NCC(F)(F)F + O=C(O)c1cccc(F)c1	0.116
cyclopropyl	O=C(NCC(F)(F)F)c1cccc(C2CC2)c1	NCC(F)(F)F + O=C(O)c1cccc(C2CC2)c1	0.117
tert-butyl	CC(C)(C)c1cccc(C(=O)NCC(F)(F)F)c1	CC(C)(C)c1cccc(C(=O)O)c1 + NCC(F)(F)F	0.117
ethynyl	C#Cc1cccc(C(=O)NCC(F)(F)F)c1	C#Cc1cccc(C(=O)O)c1 + NCC(F)(F)F	0.118
ethyl	CCc1cccc(C(=O)NCC(F)(F)F)c1	CCc1cccc(C(=O)O)c1 + NCC(F)(F)F	0.118
methyl	Cc1cccc(C(=O)NCC(F)(F)F)c1	Cc1cccc(C(=O)O)c1 + NCC(F)(F)F	0.118
hydroxymethyl	O=C(NCC(F)(F)F)c1cccc(CO)c1	NCC(F)(F)F + O=C(O)c1cccc(CO)c1	0.118
mercapto	O=C(NCC(F)(F)F)c1cccc(S)c1	NCC(F)(F)F + O=C(O)c1cccc(S)c1	0.121
acetyl	CC(=O)c1cccc(C(=O)NCC(F)(F)F)c1	CC(=O)c1cccc(C(=O)O)c1 + NCC(F)(F)F	0.121
methylthio	CSc1cccc(C(=O)NCC(F)(F)F)c1	CSc1cccc(C(=O)O)c1 + NCC(F)(F)F	0.122
formyl	O=Cc1cccc(C(=O)NCC(F)(F)F)c1	NCC(F)(F)F + O=Cc1cccc(C(=O)O)c1	0.124
methoxy	COc1cccc(C(=O)NCC(F)(F)F)c1	COc1cccc(C(=O)O)c1 + NCC(F)(F)F	0.125
aminomethyl	NCc1cccc(C(=O)NCC(F)(F)F)c1	NCC(F)(F)F + NCc1cccc(C(=O)O)c1	0.129
dimethylamino	CN(C)c1cccc(C(=O)NCC(F)(F)F)c1	CN(C)c1cccc(C(=O)O)c1 + NCC(F)(F)F	0.133

### Proton affinity

substituent	molecule	product	proton affinity (eV)
nitro	O=C(O)CSC[N+](=O)[O-]	O=C(O)C[SH+]C[N+](=O)[O-]	7.897
trifluoromethyl	O=C(O)CSCC(F)(F)F	O=C(O)C[SH+]CC(F)(F)F	8.140
fluoro	O=C(O)CSCF	O=C(O)C[SH+]CF	8.164
bromo	O=C(O)CSCBr	O=C(O)C[SH+]CBr	8.249
methylsulfonyl	CS(=O)(=O)CSCC(=O)O	CS(=O)(=O)C[SH+]CC(=O)O	8.317
carboxy	O=C(O)CSCC(=O)O	O=C(O)C[SH+]CC(=O)O	8.438
mercapto	O=C(O)CSCS	O=C(O)C[SH+]CS	8.446
hydroxy	O=C(O)CSCO	O=C(O)C[SH+]CO	8.450
acetoxy	CC(=O)OCSCC(=O)O	CC(=O)OC[SH+]CC(=O)O	8.460
carbamoyl	NC(=O)CSCC(=O)O	NC(=O)C[SH+]CC(=O)O	8.547
methoxycarbonyl	COC(=O)CSCC(=O)O	COC(=O)C[SH+]CC(=O)O	8.614
vinyl	C=CCSCC(=O)O	C=CC[SH+]CC(=O)O	8.628
hydroxymethyl	O=C(O)CSCCO	O=C(O)C[SH+]CCO	8.645
methyl	CCSCC(=O)O	CC[SH+]CC(=O)O	8.688
silyl	O=C(O)CSC[SiH3]	O=C(O)C[SH+]C[SiH3]	8.693
acetamido	CC(=O)NCSCC(=O)O	CC(=O)NC[SH+]CC(=O)O	8.742
phenyl	O=C(O)CSCc1ccccc1	O=C(O)C[SH+]Cc1ccccc1	8.749
tert-butyl	CC(C)(C)CSCC(=O)O	CC(C)(C)C[SH+]CC(=O)O	8.794
benzyl	O=C(O)CSCCc1ccccc1	O=C(O)C[SH+]CCc1ccccc1	8.856
4-aminophenyl	Nc1ccc(CSCC(=O)O)cc1	Nc1ccc(C[SH+]CC(=O)O)cc1	8.963